## Bond strengths (computed, isolated molecules, 298.15 K, some bonds left out, machine-learned potential, ±2 kJ/mol)

### Cc1cscc1C=O

bond: radicals formed | bond dissociation enthalpy (kJ/mol)
C-H: Cc1cscc1[C]=O + hydrogen atom, [H] | 377.7
C-H: [CH2]c1cscc1C=O + hydrogen atom, [H] | 379.2
C-C: Cc1[c]csc1 + formyl radical, [CH]=O | 426.8
C-C: methyl radical, [CH3] + O=Cc1[c]csc1 | 450.9
C-H: Cc1[c]scc1C=O + hydrogen atom, [H] | 493.2
C-H: Cc1cs[c]c1C=O + hydrogen atom, [H] | 494.1

### C=CCC=CCOS(C)(=O)=O

C-O: [CH2]C=CCC=C + CS([O])(=O)=O | 307.5
C-H: C=C[CH]C=CCOS(C)(=O)=O + hydrogen atom, [H] | 317.4
C-S: C=CCC=CCO[S](=O)=O + methyl radical, [CH3] | 324.1
O-S: C=CCC=CC[O] + C[S](=O)=O | 343.8
C-C: vinyl radical, [CH]=C + [CH2]C=CCOS(C)(=O)=O | 358.5
C-H: C=CCC=C[CH]OS(C)(=O)=O + hydrogen atom, [H] | 361.5
C-C: allyl radical, [CH2]C=C + [CH]=CCOS(C)(=O)=O | 367.1
C-C: [CH]=CCC=C + [CH2]OS(C)(=O)=O | 427.2
C-H: [CH2]S(=O)(=O)OCC=CCC=C + hydrogen atom, [H] | 436.0
C-H: C=CC[C]=CCOS(C)(=O)=O + hydrogen atom, [H] | 451.5
C-H: C=[C]CC=CCOS(C)(=O)=O + hydrogen atom, [H] | 453.0
C-H: C=CCC=[C]COS(C)(=O)=O + hydrogen atom, [H] | 457.6
C-H: [CH]=CCC=CCOS(C)(=O)=O + hydrogen atom, [H] | 468.6

### COCCC(CC(=O)O)(OC)OC

C-O: COCCC([O])(CC(=O)O)OC + methyl radical, [CH3] | 345.0
C-C: COCC[C](OC)OC + [CH2]C(=O)O | 347.7
C-O: methyl radical, [CH3] + COC(CC[O])(CC(=O)O)OC | 350.8
C-O: methoxy radical, C[O] + [CH2]CC(CC(=O)O)(OC)OC | 356.2
C-O: COCC[C](CC(=O)O)OC + methoxy radical, C[O] | 363.3
C-C: [CH2]OC + [CH2]C(CC(=O)O)(OC)OC | 368.6
C-C: [CH2]COC + CO[C](CC(=O)O)OC | 370.2
C-H: CO[CH]CC(CC(=O)O)(OC)OC + hydrogen atom, [H] | 389.2
C-C: [CH2]C(CCOC)(OC)OC + O=[C]O | 391.6
C-H: COCCC([CH]C(=O)O)(OC)OC + hydrogen atom, [H] | 401.5
C-H: [CH2]OC(CCOC)(CC(=O)O)OC + hydrogen atom, [H] | 403.3
C-H: [CH2]OCCC(CC(=O)O)(OC)OC + hydrogen atom, [H] | 405.3
C-H: COC[CH]C(CC(=O)O)(OC)OC + hydrogen atom, [H] | 422.8
O-H: COCCC(CC([O])=O)(OC)OC + hydrogen atom, [H] | 458.4
C-O: COCCC(C[C]=O)(OC)OC + hydroxyl radical, [OH] | 459.5

### CC(=O)ON=CO

N-O: CC([O])=O + [N]=CO | 233.2
C-O: acetyl radical, C[C]=O + [O]N=CO | 342.5
O-H: CC(=O)ON=C[O] + hydrogen atom, [H] | 383.7
C-C: methyl radical, [CH3] + O=[C]ON=CO | 391.9
C-H: [CH2]C(=O)ON=CO + hydrogen atom, [H] | 413.2
C-O: [CH]=NOC(C)=O + hydroxyl radical, [OH] | 467.3
C-H: CC(=O)ON=[C]O + hydrogen atom, [H] | 471.1

### C=CCC(CCSC)Cc1ccccc1

C-C: allyl radical, [CH2]C=C + CSCC[CH]Cc1ccccc1 | 301.8
C-S: [CH2]CC(CC=C)Cc1ccccc1 + C[S] | 302.4
C-S: C=CCC(CC[S])Cc1ccccc1 + methyl radical, [CH3] | 307.2
C-C: C=CC[CH]CCSC + benzyl radical, [CH2]c1ccccc1 | 319.1
C-C: [CH2]C(CC=C)Cc1ccccc1 + [CH2]SC | 339.5
C-H: C=C[CH]C(CCSC)Cc1ccccc1 + hydrogen atom, [H] | 355.3
C-C: C=CC[CH]Cc1ccccc1 + [CH2]CSC | 364.6
C-H: C=CCC([CH]c1ccccc1)CCSC + hydrogen atom, [H] | 370.4
C-H: C=CCC(C[CH]SC)Cc1ccccc1 + hydrogen atom, [H] | 378.8
C-H: [CH2]SCCC(CC=C)Cc1ccccc1 + hydrogen atom, [H] | 389.5
C-H: C=CCC([CH]CSC)Cc1ccccc1 + hydrogen atom, [H] | 398.8
C-H: C=CC[C](CCSC)Cc1ccccc1 + hydrogen atom, [H] | 404.8
C-C: vinyl radical, [CH]=C + [CH2]C(CCSC)Cc1ccccc1 | 414.3
C-C: [CH2]C(CC=C)CCSC + phenyl radical, [c]1ccccc1 | 430.7
C-H: C=[C]CC(CCSC)Cc1ccccc1 + hydrogen atom, [H] | 446.3
C-H: [CH]=CCC(CCSC)Cc1ccccc1 + hydrogen atom, [H] | 461.8
C-H: C=CCC(CCSC)Cc1c[c]ccc1 + hydrogen atom, [H] | 466.2
C-H: C=CCC(CCSC)Cc1[c]cccc1 + hydrogen atom, [H] | 470.2
C-H: C=CCC(CCSC)Cc1cc[c]cc1 + hydrogen atom, [H] | 470.6

### CCC(N)C(=O)OCBr

C-Br: [CH2]OC(=O)C(N)CC + bromine atom, [Br] | 286.0
C-C: ethyl radical, [CH2]C + N[CH]C(=O)OCBr | 290.2
C-N: CC[CH]C(=O)OCBr + amino radical, [NH2] | 335.5
C-H: CC[C](N)C(=O)OCBr + hydrogen atom, [H] | 336.9
C-C: CC[CH]N + O=[C]OCBr | 370.2
C-C: methyl radical, [CH3] + [CH2]C(N)C(=O)OCBr | 379.4
C-O: CCC(N)[C]=O + [O]CBr | 402.1
C-H: CCC(N)C(=O)O[CH]Br + hydrogen atom, [H] | 417.2
C-H: C[CH]C(N)C(=O)OCBr + hydrogen atom, [H] | 418.1
C-H: [CH2]CC(N)C(=O)OCBr + hydrogen atom, [H] | 423.9
N-H: CCC([NH])C(=O)OCBr + hydrogen atom, [H] | 425.3

### CC(C)C1CCOCN1

C-C: isopropyl radical, C[CH]C + [CH]1CCOCN1 | 351.8
C-C: methyl radical, [CH3] + C[CH]C1CCOCN1 | 369.7
C-H: CC(C)[C]1CCOCN1 + hydrogen atom, [H] | 395.6
C-H: CC(C)C1C[CH]OCN1 + hydrogen atom, [H] | 403.6
C-H: CC(C)C1CCO[CH]N1 + hydrogen atom, [H] | 405.5
C-H: C[C](C)C1CCOCN1 + hydrogen atom, [H] | 407.3
N-H: CC(C)C1CCOC[N]1 + hydrogen atom, [H] | 412.1
C-H: CC(C)C1[CH]COCN1 + hydrogen atom, [H] | 423.7
C-H: [CH2]C(C)C1CCOCN1 + hydrogen atom, [H] | 424.5

### CCS(=O)(=O)NCOC(C)=O

C-S: ethyl radical, [CH2]C + CC(=O)OCN[S](=O)=O | 312.6
N-S: CC[S](=O)=O + CC(=O)OC[NH] | 321.0
C-O: [CH2]NS(=O)(=O)CC + CC([O])=O | 367.2
C-N: CCS([NH])(=O)=O + [CH2]OC(C)=O | 382.8
C-C: methyl radical, [CH3] + [CH2]S(=O)(=O)NCOC(C)=O | 385.8
C-C: CCS(=O)(=O)NCO[C]=O + methyl radical, [CH3] | 402.2
C-H: [CH2]C(=O)OCNS(=O)(=O)CC + hydrogen atom, [H] | 412.9
C-H: CCS(=O)(=O)N[CH]OC(C)=O + hydrogen atom, [H] | 416.2
C-O: CCS(=O)(=O)NC[O] + acetyl radical, C[C]=O | 417.5
C-H: C[CH]S(=O)(=O)NCOC(C)=O + hydrogen atom, [H] | 419.7
C-H: [CH2]CS(=O)(=O)NCOC(C)=O + hydrogen atom, [H] | 419.7
N-H: CCS(=O)(=O)[N]COC(C)=O + hydrogen atom, [H] | 437.2